# Conformers (calculated, isolated molecules, atoms numbered as in the SMILES, hydrogens last, from a machine-learned potential, ±0.4 kJ/mol)

## FC(F)[C@H]1CC[C@H]2CCN[C@@H]2C1

conformer: shape | ΔE (kJ/mol)
- 1: F1-C2-C4-C5 61°; C2 on C4 axial; C8 on C7 equatorial; N10 on C11 equatorial | 0.00
- 2: F1-C2-C4-C5 177°; C2 on C4 axial; C8 on C7 equatorial; N10 on C11 equatorial | 3.30
- 3: F1-C2-C4-C5 62° | 16.84

## FC(F)[C@H]1CC[C@@H]2CCN[C@@H]2C1

- 1: F1-C2-C4-C5 60°; C2 on C4 equatorial; C8 on C7 equatorial; N10 on C11 axial | 0.00
- 2: F1-C2-C4-C5 58° | 11.07
- 3: F1-C2-C4-C5 57° | 14.40
- 4: F1-C2-C4-C5 177° | 18.71